# Calculated geometry (isolated molecules, Å, at the energy minimum)

40
C11H22N2O3SSi
H 2.5988 0.4696 0.0992
C 2.0691 -0.4174 2.8112
H 0.3958 0.9687 -3.9845
H -0.9973 1.9111 -0.0757
H -0.2484 -2.0900 0.0309
H -2.2698 -3.2952 2.8452
Si 0.7733 -0.3511 1.4740
H 1.9154 2.6400 -0.5940
C -0.3409 -2.8483 2.0324
H 2.3248 0.0093 -3.0867
H -1.0514 -0.0797 3.0933
C 1.1593 2.1011 -0.0220
C -0.1869 2.1570 -0.7615
H 2.3048 0.5830 3.1793
C 1.1009 0.1428 -1.3866
C 0.7765 1.4201 -3.0693
H 0.9239 -0.9269 -1.4913
H -2.0719 -3.6734 1.1190
N -2.5695 1.3712 -2.7389
H 2.9919 -0.8658 2.4406
H 1.3136 -2.6247 0.7176
H -2.9016 1.1332 -3.6621
H -0.5971 1.4850 2.4331
C -0.0698 1.0730 -1.8306
N 1.9398 0.7162 -2.4761
O -2.0856 -0.2530 -0.9013
O -1.3294 -0.7207 -3.2235
H -2.2713 -2.0030 1.6031
C -1.8397 -2.9560 1.9078
C -0.7696 0.4389 2.1740
H 1.7207 -1.0210 3.6498
S -1.5664 0.2029 -2.1575
C 1.5159 0.5999 0.0059
C 0.3692 -2.1198 0.9295
O 0.2554 -3.3097 2.9856
H 0.9425 2.4867 -3.2195
H -0.3930 3.1310 -1.2028
H -3.3216 1.5706 -2.0953
H -1.6094 0.3853 1.4821
H 1.0990 2.5588 0.9655

Structure: CC(=O)C[Si](C)(C)[C@@H]1CC[C@@]2(S(N)(=O)=O)CN[C@@H]12

40
C11H22N2O3SSi
H 1.0834 0.0578 1.9841
H 3.5675 -2.5934 1.4310
C 2.2255 -0.2477 -1.7691
H -3.7857 3.3503 2.1604
H -1.3663 3.3155 -0.1770
H 2.9468 -0.9090 -2.2528
C 1.5756 -2.5714 0.6533
O -2.1306 0.8930 3.4553
C -1.5482 2.2421 -0.2099
N 0.7238 0.6561 1.2520
H 0.3566 1.8862 -1.1686
N -2.8984 3.0702 2.5530
C 0.1346 1.9182 1.7648
C 3.0465 -2.8759 0.5217
H 1.1834 -3.4345 -1.2642
Si 0.5687 -1.0817 -1.5728
H 0.0882 1.9804 2.8510
S -2.5810 1.4821 2.2325
O 1.0965 -2.2331 1.7187
C -0.0897 -1.5584 -3.2556
C 0.7464 -2.6973 -0.5867
O -3.6959 0.9386 1.5185
H 0.6062 2.8145 1.3611
H -1.6851 -0.3751 -0.9646
C -1.2187 1.5691 1.1182
H 2.6192 0.0690 -0.8036
H -0.9828 -0.6794 1.3232
H -1.0161 1.6263 -2.2466
H 3.1715 -3.9456 0.3470
H -0.2628 -0.6731 -3.8700
C -0.6921 0.0383 -0.7429
C -0.5994 0.1765 0.7721
H -0.2596 -3.0194 -0.3123
H -1.0345 -2.0977 -3.1754
H 2.1261 0.6406 -2.3955
H -2.5983 2.0708 -0.4499
H 0.6174 -2.1967 -3.7876
C -0.6637 1.5015 -1.2229
H 3.4714 -2.3552 -0.3357
H -2.8464 3.2476 3.5459

Structure: CC(=O)C[Si](C)(C)[C@@H]1CC[C@]2(S(N)(=O)=O)CN[C@H]12